## Proton affinities of O=C(CBr)OCCc1ccccc1 (calculated, gas phase, 298.15 K, machine-learned potential, ±0.6 kcal/mol)

| ion formed | atom | proton affinity (kcal/mol) |
| --- | --- | --- |
| [OH+]=C(CBr)OCCc1ccccc1 | O | 202.8 |
| O=C(CBr)[OH+]CCc1ccccc1 | O | 186.7 |